**Calculated bonds broken and formed (isolated molecules, 298.15 K, bond dissociation enthalpies in kcal/mol, machine-learned potential, ±0.5 kcal/mol)**

CC(=O)OCOCCF + Br → CBr + O=COCOCCF; broken C-C in CC(=O)OCOCCF 92.9, Br-H in Br 87.2; formed C-Br in CBr 70.2, C-H in O=COCOCCF 97.5; ΔH 180.1 - 167.7 = 12.4 kcal/mol